**Conformers (computed, gas phase, atoms numbered as in the SMILES, hydrogens last, machine-learned potential, ±0.1 kcal/mol)**

C(#C[C@@H]1CN[C@@H]2SCC[C@@H]12)c1ccncc1

| conformer | shape | ΔE (kcal/mol) |
| --- | --- | --- |
| 1 | differs in other angles | 0.00 |
| 2 | differs in other angles | 0.63 |

C(#C[C@@H]1CN[C@@H]2SCC[C@H]12)c1ccncc1

| conformer | shape | ΔE (kcal/mol) |
| --- | --- | --- |
| 1 | differs in other angles | 0.00 |
| 2 | differs in other angles | 0.03 |
| 3 | differs in other angles | 0.35 |
| 4 | differs in other angles | 0.64 |

C(#C[C@@H]1CN[C@H]2SCC[C@H]12)c1ccncc1

| conformer | shape | ΔE (kcal/mol) |
| --- | --- | --- |
| 1 | differs in other angles | 0.00 |
| 2 | differs in other angles | 0.03 |

Cc1cccnc1[C@@](O)(c1cccc2cnccc12)[N+](=O)[O-]

| conformer | shape | ΔE (kcal/mol) |
| --- | --- | --- |
| 1 | N6-C7-C8-O9 22°; C7-C8-O9-H29 -26°; C7-C8-C10-C11 123°; C7-C8-N20-O21 -51°; hydrogen bond O9-H···N6 1.91 Å | 0.00 |
| 2 | N6-C7-C8-O9 -8°; C7-C8-O9-H29 -2°; C7-C8-C10-C11 -6°; C7-C8-N20-O21 69°; hydrogen bond O9-H···N6 1.83 Å | 1.87 |
| 3 | N6-C7-C8-O9 109°; C7-C8-O9-H29 -81°; C7-C8-C10-C11 -138°; C7-C8-N20-O21 -84°; hydrogen bond O9-H···O22 1.97 Å | 2.16 |

COC(=O)C(C)(C)CCO

| conformer | shape | ΔE (kcal/mol) |
| --- | --- | --- |
| 1 | C1-O2-C3-O4 1°; O2-C3-C5-C6 -81°; C3-C5-C8-C9 -75°; C5-C8-C9-O10 51°; C8-C9-O10-H24 43°; hydrogen bond O10-H···O4 2.16 Å | 0.00 |
| 2 | C1-O2-C3-O4 4°; O2-C3-C5-C6 -161°; C3-C5-C8-C9 62°; C5-C8-C9-O10 -69°; C8-C9-O10-H24 78°; hydrogen bond O10-H···O4 2.13 Å | 0.46 |
| 3 | C1-O2-C3-O4 6°; O2-C3-C5-C6 176°; C3-C5-C8-C9 66°; C5-C8-C9-O10 -62°; C8-C9-O10-H24 166° | 1.64 |
| 4 | C1-O2-C3-O4 1°; O2-C3-C5-C6 80°; C3-C5-C8-C9 68°; C5-C8-C9-O10 -173°; C8-C9-O10-H24 65° | 2.05 |
| 5 | C1-O2-C3-O4 0°; O2-C3-C5-C6 66°; C3-C5-C8-C9 -59°; C5-C8-C9-O10 175°; C8-C9-O10-H24 178° | 2.10 |

O=C(Nc1cccc([N+](=O)[O-])c1)N[C@@H]1CCCC[C@@H]2CCCC[C@@H]21

| conformer | shape | ΔE (kcal/mol) |
| --- | --- | --- |
| 1 | O1-C2-N3-C4 2°; C2-N3-C4-C5 159°; C7-C8-N9-O10 -2°; O1-C2-N13-C14 9°; C2-N13-C14-C15 -160°; C18 on C19 axial; C14 on C24 equatorial | 0.00 |
| 2 | O1-C2-N3-C4 -3°; C2-N3-C4-C5 20°; C7-C8-N9-O10 0°; O1-C2-N13-C14 -7°; C2-N13-C14-C15 -85°; C18 on C19 axial; C14 on C24 equatorial | 0.40 |
| 3 | O1-C2-N3-C4 -172°; C2-N3-C4-C5 -57°; C7-C8-N9-O10 -177°; O1-C2-N13-C14 -3°; C2-N13-C14-C15 -77°; C18 on C19 axial; C14 on C24 equatorial | 1.53 |
| 4 | O1-C2-N3-C4 1°; C2-N3-C4-C5 -175°; C7-C8-N9-O10 179°; O1-C2-N13-C14 -11°; C2-N13-C14-C15 -80° | 2.52 |
| 5 | O1-C2-N3-C4 -1°; C2-N3-C4-C5 -156°; C7-C8-N9-O10 3°; O1-C2-N13-C14 -9°; C2-N13-C14-C15 -77° | 2.57 |